**Calculated geometry (isolated molecules, Å, at the energy minimum)**

**O=C(CC(F)(F)F)N[C@@]1(NC2CCCC2)CC[C@H](Cl)C1, C13H20ClF3N2O**

40
C13H20ClF3N2O
C -2.50 2.47 -0.71
C 1.14 -1.17 -1.45
H -0.76 0.34 -2.69
H 2.57 -2.76 -0.96
F 1.21 -0.58 3.98
H -2.86 -0.25 -1.75
H -3.43 2.99 -0.90
H 3.01 -1.29 0.83
C -2.12 0.06 -1.01
C -0.11 -0.64 3.74
C -1.74 2.17 -2.01
H -0.26 -2.65 3.15
C 2.57 -1.71 -1.22
C -1.04 0.84 -1.76
H -2.26 1.05 0.93
C 3.19 -0.82 -0.14
H -3.80 0.89 0.11
H 4.26 -0.70 -0.27
F -0.71 -0.90 4.90
C -2.74 1.09 -0.05
H 2.49 1.12 0.64
N 0.14 1.12 -0.92
N 0.37 -0.41 0.81
C -0.45 -1.68 2.71
H -1.05 2.96 -2.29
H -1.75 -0.83 -0.51
H 0.72 1.79 -1.39
F -0.49 0.60 3.37
H 1.07 -0.77 -2.46
C 0.96 0.01 -0.47
H -2.44 2.04 -2.84
Cl 3.53 -1.59 -2.75
H 2.74 1.04 -1.12
H 0.39 -1.94 -1.34
C 2.41 0.48 -0.24
H -1.51 -1.59 2.49
O 0.89 -2.62 0.98
C 0.36 -1.61 1.41
H -1.90 3.10 -0.06
H -0.11 0.36 1.27

Rotational constants (GHz): 0.338, 0.241, 0.160

**O=C(CC(F)(F)F)c1nnccc1B(O)O, C7H6BF3N2O3**

22
C7H6BF3N2O3
C 0.08 -0.46 1.06
F -2.32 -0.54 2.71
C -0.06 0.09 2.46
C 0.90 0.84 -2.31
H 0.57 0.97 2.59
B 0.02 -1.54 -1.66
H 0.70 -3.35 -2.04
H 0.93 0.58 -3.36
N 0.87 1.68 0.30
F -1.58 1.05 3.96
O -1.31 -1.73 -1.88
N 1.27 2.53 -0.64
O 1.00 -2.46 -1.86
H 1.61 2.86 -2.61
C 1.27 2.12 -1.90
F -1.93 1.39 1.86
H 0.21 -0.69 3.17
C -1.48 0.50 2.75
C 0.48 -0.06 -1.35
H -1.58 -2.63 -2.04
C 0.49 0.45 -0.04
O -0.14 -1.63 0.81

Rotational constants (GHz): 0.790, 0.388, 0.297

**O=C(CC(F)(F)Sc1cc2ccccc2nn1)c1ccccc1, C17H12F2N2OS**

35
C17H12F2N2OS
H -5.33 2.48 -1.97
C -2.26 2.30 -0.54
H 5.22 2.67 1.55
H 2.75 2.48 1.80
H -1.62 -1.32 1.03
C 5.46 0.66 0.79
H -1.34 0.52 0.20
H -3.41 3.92 -1.36
O -4.28 -2.03 -0.63
C 3.44 -0.64 0.58
H -5.25 0.04 -1.49
C -1.10 -2.49 -0.65
C -4.42 0.69 -1.23
C -4.46 2.04 -1.50
C 2.69 0.45 1.08
F -1.62 -3.50 -1.39
S 0.41 -3.21 0.10
H -2.48 -2.86 0.89
N 0.69 -0.68 0.94
N 1.34 0.41 1.23
H -1.42 2.92 -0.27
H 6.53 0.75 0.68
F -0.75 -1.51 -1.52
C -3.30 0.12 -0.62
C 4.71 1.75 1.29
H 5.41 -1.35 0.07
C -3.38 2.85 -1.15
C -2.22 0.94 -0.27
C 1.35 -1.76 0.44
C 3.35 1.66 1.43
H 3.19 -2.66 -0.19
C -3.32 -1.34 -0.34
C 2.71 -1.79 0.24
C -2.12 -1.99 0.35
C 4.84 -0.52 0.45

Rotational constants (GHz): 0.395, 0.153, 0.116

**O=C(CC(F)F)[C@@H]1CCNC[C@@H]1CCc1ccnc2scnc12, C16H19F2N3OS**

42
C16H19F2N3OS
C -0.16 1.95 3.33
C 2.84 -1.96 -0.97
H -2.46 0.59 -3.75
C 0.34 -1.96 -0.91
C 1.63 1.36 1.92
H 4.23 0.78 0.11
H -0.29 0.70 -0.19
H 1.57 -1.54 -2.63
F 3.91 -1.20 -1.36
H 2.84 -2.01 0.12
N 1.83 3.31 3.37
H -3.75 -1.40 -0.97
C -1.03 -0.53 -2.58
C -2.46 -0.13 -2.94
C -1.81 -0.88 -0.19
H -1.77 1.13 0.62
C -1.08 0.30 0.46
H -1.24 -0.34 2.51
H -1.91 -1.68 0.55
C -0.45 -0.06 1.81
H -0.46 0.38 -2.35
N -3.22 0.41 -1.82
C 1.58 -1.38 -1.55
H 0.19 3.70 4.54
H -2.99 -1.02 -3.29
H 0.21 -0.92 1.69
N 2.34 0.64 0.98
H 1.59 -0.30 -1.37
C 2.31 2.47 2.46
C 0.60 3.03 3.79
S 3.88 2.59 1.74
F 3.05 -3.21 -1.46
H -3.76 -0.03 0.14
H -0.55 -0.99 -3.44
H -1.56 -2.39 -1.68
C 3.51 1.18 0.80
H -2.84 1.31 -1.55
O 0.42 -2.78 -0.02
C -3.21 -0.49 -0.68
H -1.16 1.80 3.74
C 0.34 1.08 2.38
C -1.03 -1.48 -1.38

Rotational constants (GHz): 0.288, 0.185, 0.129

**O=C(CC(F)F)c1ncc(/C=C\c2nnon2)nn1, C9H6F2N6O2**

25
C9H6F2N6O2
H 1.41 -1.21 3.24
H 0.76 3.46 -3.46
F 0.45 -2.46 5.37
H -0.27 -0.85 3.56
H 0.04 -0.37 -2.44
N -1.58 2.71 -4.31
C 0.31 -2.84 4.07
N 0.88 0.24 1.17
N 1.13 1.22 0.31
C 0.03 -1.94 1.76
C 1.10 2.16 -1.87
C 0.25 -0.19 -1.40
C 0.36 2.66 -2.86
C 0.41 -1.62 3.19
N -2.95 1.45 -3.09
N -1.86 1.50 -2.48
C 0.32 -0.88 0.72
H 2.05 2.63 -1.66
N 0.01 -1.16 -0.55
F 1.33 -3.69 3.79
C -1.00 2.28 -3.23
H -0.62 -3.39 3.97
O -0.50 -2.97 1.44
C 0.78 1.04 -0.97
O -2.83 2.20 -4.26

Rotational constants (GHz): 1.111, 0.137, 0.129

**O=C(C[C@@H](NO)S(=O)(=O)c1nnno1)c1ccccn1, C9H9N5O5S**

29
C9H9N5O5S
H 1.58 -0.62 -0.32
C -1.86 -3.39 -2.41
C -0.27 -1.08 0.72
C -1.82 -2.87 -0.09
H -0.50 -2.21 -3.59
C 0.30 1.10 -0.28
H -2.15 -2.98 0.94
O 1.61 3.96 1.71
C 0.88 -0.15 0.37
N -0.90 1.54 0.38
H -3.09 -4.37 -0.94
N -0.37 -1.69 -1.61
S 1.54 2.40 -0.49
N 2.16 3.93 3.03
N 2.74 2.10 1.98
H -0.88 1.05 2.21
C -2.33 -3.62 -1.13
H -1.20 2.43 -0.01
C -0.88 -2.42 -2.60
H 1.39 0.10 1.30
O 0.87 3.55 -1.00
C -0.84 -1.92 -0.38
H 0.05 0.89 -1.33
O -0.59 1.84 1.74
C 2.02 2.82 1.19
O -0.72 -1.13 1.84
H -2.23 -3.96 -3.26
N 2.79 2.85 3.14
O 2.70 1.84 -1.11

Rotational constants (GHz): 0.748, 0.181, 0.164